Bond lengths and angles, calculated (isolated molecules, atoms numbered as in the SMILES, hydrogens last):

C=C[C@H](S/C=C\[S@@](C)=O)c1ccc(F)cc1

bond: length (Å)
C1=C2: 1.333
C2-C3: 1.494
C3-S4: 1.839
S4-C5: 1.744
C5=C6: 1.337
C6-S7: 1.771
S7-C8: 1.800
S7=O9: 1.481
C3-C10: 1.508
C10:C11: 1.392
C11:C12: 1.390
C12:C13: 1.382
C13-F14: 1.342
C13:C15: 1.384
C15:C16: 1.389
C16:C10: 1.396

angle: value (degrees)
C1-C2-C3: 123.3
C2-C3-S4: 111.0
C2-C3-C10: 113.1
S4-C3-C10: 106.3
C3-S4-C5: 100.3
S4-C5-C6: 124.0
C5-C6-S7: 123.0
C6-S7-C8: 95.9
C6-S7-O9: 106.7
C8-S7-O9: 106.6
C3-C10-C11: 120.0
C3-C10-C16: 121.0
C11-C10-C16: 119.0
C10-C11-C12: 121.0

NCC=C=Cc1ccccc1

bond: length (Å)
N1-C2: 1.451
C2-C3: 1.515
C3=C4: 1.307
C4=C5: 1.314
C5-C6: 1.471
C6:C7: 1.396
C7:C8: 1.391
C8:C9: 1.389
C9:C10: 1.393
C10:C11: 1.387
C11:C6: 1.399

angle: value (degrees)
N1-C2-C3: 116.6
C2-C3-C4: 123.9
C3-C4-C5: 178.2
C4-C5-C6: 124.8
C5-C6-C7: 119.3
C5-C6-C11: 121.9
C7-C6-C11: 118.7
C6-C7-C8: 120.7
C7-C8-C9: 120.1
C8-C9-C10: 119.6
C9-C10-C11: 120.3
C10-C11-C6: 120.5

CN(C)c1ccc(C(N)=O)[nH]1

bond: length (Å)
C1-N2: 1.449
N2-C3: 1.452
N2-C4: 1.387
C4:C5: 1.389
C5:C6: 1.416
C6:C7: 1.377
C7-C8: 1.458
C8-N9: 1.365
C8=O10: 1.224
C7:N11: 1.376
N11:C4: 1.358

angle: value (degrees)
C1-N2-C3: 113.7
C1-N2-C4: 113.7
C3-N2-C4: 115.5
N2-C4-C5: 130.3
N2-C4-N11: 121.9
C5-C4-N11: 107.8
C4-C5-C6: 107.0
C5-C6-C7: 107.7
C6-C7-C8: 135.3
C6-C7-N11: 107.4
C8-C7-N11: 117.3
C7-C8-N9: 116.7
C7-C8-O10: 121.0
N9-C8-O10: 122.3

C=CCN(C)/C=C/OC(C)=O

bond: length (Å)
C1=C2: 1.331
C2-C3: 1.501
C3-N4: 1.459
N4-C5: 1.447
N4-C6: 1.387
C6=C7: 1.337
C7-O8: 1.393
O8-C9: 1.351
C9-C10: 1.499
C9=O11: 1.203

angle: value (degrees)
C1-C2-C3: 123.8
C2-C3-N4: 113.7
C3-N4-C5: 114.7
C3-N4-C6: 115.0
C5-N4-C6: 116.1
N4-C6-C7: 125.8
C6-C7-O8: 117.2
C7-O8-C9: 116.8
O8-C9-C10: 110.3
O8-C9-O11: 124.0
C10-C9-O11: 125.7

C=CCN(C)/C=C\OC(C)=O

bond: length (Å)
C1=C2: 1.332
C2-C3: 1.501
C3-N4: 1.459
N4-C5: 1.453
N4-C6: 1.385
C6=C7: 1.339
C7-O8: 1.391
O8-C9: 1.356
C9-C10: 1.498
C9=O11: 1.201

angle: value (degrees)
C1-C2-C3: 123.7
C2-C3-N4: 113.3
C3-N4-C5: 113.6
C3-N4-C6: 119.8
C5-N4-C6: 114.9
N4-C6-C7: 132.1
C6-C7-O8: 122.7
C7-O8-C9: 116.8
O8-C9-C10: 110.1
O8-C9-O11: 124.0
C10-C9-O11: 126.0

C=CCOC(=O)c1cccc(NC(C)=O)c1

bond: length (Å)
C1=C2: 1.331
C2-C3: 1.492
C3-O4: 1.444
O4-C5: 1.341
C5=O6: 1.208
C5-C7: 1.487
C7:C8: 1.394
C8:C9: 1.388
C9:C10: 1.391
C10:C11: 1.397
C11-N12: 1.405
N12-C13: 1.371
C13-C14: 1.510
C13=O15: 1.214
C11:C16: 1.393
C16:C7: 1.389

angle: value (degrees)
C1-C2-C3: 122.7
C2-C3-O4: 111.5
C3-O4-C5: 115.2
O4-C5-O6: 123.6
O4-C5-C7: 112.4
O6-C5-C7: 124.1
C5-C7-C8: 122.5
C5-C7-C16: 117.2
C8-C7-C16: 120.3
C7-C8-C9: 118.8
C8-C9-C10: 121.5
C9-C10-C11: 119.3
C10-C11-N12: 123.5
C10-C11-C16: 119.6